Calculated isomers (gas phase, 298.15 K):

C9H18O2SSi (±1 kJ/mol)

| isomer | relative enthalpy (kJ/mol) |
| --- | --- |
| C=CO[C@H](/C=C/[Si](C)(C)C)[S@@](C)=O | 0 |
| C=CO[C@H](/C=C\[Si](C)(C)C)[S@@](C)=O | 2 |
| C=CO[C@H](/C=C/[Si](C)(C)C)[S@](C)=O | 3 |
| C=CO[C@H](/C=C\[Si](C)(C)C)[S@](C)=O | 3 |

C12H18N2OS (±1.1 kJ/mol)

| isomer | relative enthalpy (kJ/mol) |
| --- | --- |
| c1nnsc1C[C@H]1CC[C@@H]2OCCC[C@H]2C1 | 0 |
| c1nnsc1C[C@H]1CC[C@H]2OCCC[C@H]2C1 | 4 |
| c1nnsc1C[C@H]1CC[C@@H]2OCCC[C@@H]2C1 | 16 |
| c1nnsc1C[C@H]1CC[C@H]2OCCC[C@@H]2C1 | 26 |

C6H12N2O3S (±2 kJ/mol)

| isomer | relative enthalpy (kJ/mol) |
| --- | --- |
| CS(=O)(=O)[C@H]1C[C@H](C(N)=O)CN1 | 0 |
| NS(=O)(=O)[C@H]1CC[C@H]2NCO[C@H]21 | 59 |
| N[C@]1(S(N)(=O)=O)OC[C@@H]2CC[C@@H]21 | 112 |
| NS(=O)(=O)[C@H]1CC[C@H](/C=N/O)C1 | 169 |
| CC[C@H]1NC[C@@](CO)([N+](=O)[O-])S1 | 286 |

C5H8FN (±1.4 kJ/mol)

| isomer | relative enthalpy (kJ/mol) |
| --- | --- |
| CC(C)(F)CC#N | 0 |
| N#CCCCCF | 36 |
| C=C(N)/C=C/CF | 112 |
| C=C(/C=C\N)CF | 113 |
| C=CC/C=N/CF | 130 |
| NCCC#CCF | 204 |